Distorted molecules: calculated positions (Å) and forces (eV/Å, ±0.009); atoms in the order of the SMILES, hydrogens last

C=C(CO/C=C\[C@H]1CO1)OC

Energy above the relaxed shape: 0.683 eV

atom x y z Fx Fy Fz
C1 0.774 -1.709 -2.351 0.005 -0.001 0.044
C2 0.299 -1.754 -1.100 0.010 -0.038 -0.028
C3 -1.075 -1.284 -0.734 -0.131 -0.237 0.195
O4 -1.059 -0.196 0.183 0.962 0.919 -1.750
C5 -0.535 0.963 -0.455 -4.439 2.092 10.215
C6 -0.672 2.123 0.329 0.868 -1.950 -2.674
C7 -1.292 2.261 1.653 -0.052 -0.416 -0.127
C8 -0.870 3.315 2.579 -0.010 0.027 -0.017
O9 -2.088 3.446 1.849 0.074 -0.012 -0.030
O10 0.952 -2.217 -0.012 0.023 -0.009 -0.004
C11 2.284 -2.648 -0.219 -0.029 0.000 -0.007
H12 1.754 -2.064 -2.624 0.006 0.003 -0.006
H13 0.145 -1.308 -3.129 -0.010 -0.001 -0.015
H14 -1.609 -2.079 -0.218 -0.013 -0.066 -0.033
H15 -1.621 -1.012 -1.639 -0.018 -0.028 -0.020
H16 -0.127 0.905 -1.315 2.744 -0.537 -5.821
H17 -0.274 3.012 -0.138 -0.016 0.239 0.128
H18 -1.730 1.365 2.072 0.004 0.015 -0.015
H19 -0.986 3.166 3.646 0.005 -0.021 -0.030
H20 -0.081 3.992 2.277 0.008 0.012 -0.010
H21 2.655 -2.963 0.750 0.002 0.000 0.004
H22 2.898 -1.832 -0.603 0.004 0.001 -0.005
H23 2.317 -3.486 -0.917 0.004 0.006 0.005

CC#C/C=C\c1ccc([N+](=O)[O-])cc1

Energy above the relaxed shape: 3.958 eV

atom x y z Fx Fy Fz
C1 -2.080 -1.486 -3.553 -0.015 -0.033 -0.008
C2 -2.117 -0.458 -2.521 -0.003 0.070 0.066
C3 -2.128 0.384 -1.650 0.000 -0.062 -0.063
C4 -2.225 1.398 -0.661 0.002 -0.029 -0.023
C5 -1.398 1.621 0.380 0.068 0.005 0.068
C6 -0.183 0.912 0.780 -0.132 0.221 0.168
C7 0.410 1.283 1.996 -0.097 0.237 0.209
C8 1.561 0.666 2.458 -1.772 1.016 -0.609
C9 2.127 -0.333 1.682 -2.600 3.146 1.507
N10 3.202 -0.732 2.367 -0.978 -11.304 -17.523
O11 3.809 -0.632 3.227 7.130 4.551 14.986
O12 3.826 -1.871 1.451 -2.090 2.744 1.512
C13 1.577 -0.724 0.470 0.126 -0.518 -0.623
C14 0.423 -0.100 0.023 0.369 -0.139 0.255
H15 -1.079 -1.900 -3.650 0.010 -0.003 0.000
H16 -2.762 -2.298 -3.306 0.010 0.016 -0.004
H17 -2.376 -1.075 -4.516 0.000 0.008 0.002
H18 -3.078 2.057 -0.759 -0.007 0.007 -0.001
H19 -1.671 2.442 1.032 0.006 -0.009 -0.004
H20 -0.045 2.067 2.587 -0.052 0.016 -0.035
H21 2.020 0.943 3.393 -0.032 0.061 0.050
H22 2.054 -1.502 -0.104 0.021 0.040 0.088
H23 -0.009 -0.397 -0.918 0.035 -0.038 -0.021

C=CC[C@H](O)[C@H](O)c1cccs1

Energy above the relaxed shape: 1.843 eV

atom x y z Fx Fy Fz
C1 -1.849 1.521 1.527 1.774 8.189 3.879
C2 -2.216 0.504 0.958 -4.316 -8.734 -4.674
C3 -1.435 -0.863 0.887 -0.290 2.843 2.572
C4 -1.142 -1.327 -0.465 -0.548 3.161 -1.710
O5 -0.569 -2.511 -0.360 2.759 -4.227 -1.922
C6 -0.185 -0.289 -1.252 -3.123 -1.113 -0.470
O7 -0.059 -0.995 -2.515 -0.321 0.028 1.169
C8 1.091 0.062 -0.625 -0.723 -4.159 -0.452
C9 1.530 1.248 -0.348 0.560 6.037 1.087
C10 2.792 1.325 0.369 -1.692 -5.252 -1.229
C11 3.270 0.027 0.567 -2.487 0.730 -1.451
S12 2.172 -1.238 -0.103 0.854 2.220 0.731
H13 -0.880 1.621 1.974 0.479 -0.132 0.218
H14 -2.461 2.463 1.640 0.534 -1.258 -0.328
H15 -3.285 0.420 0.506 1.858 0.300 0.682
H16 -1.995 -1.620 1.427 -0.260 -0.094 -0.030
H17 -0.524 -0.676 1.515 -0.362 -0.429 -0.795
H18 -2.097 -1.448 -1.034 0.516 0.735 -0.009
H19 -0.241 -2.804 -1.279 -0.833 0.730 2.056
H20 -0.805 0.618 -1.422 0.542 -0.303 0.165
H21 0.610 -0.507 -2.947 1.089 0.429 -1.173
H22 0.915 2.218 -0.565 1.158 -2.012 0.259
H23 3.384 2.115 0.552 1.478 2.838 0.747
H24 4.196 -0.239 0.954 1.353 -0.526 0.679